# Conformers (computed, isolated molecules, atoms numbered as in the SMILES, hydrogens last, from a machine-learned potential, ±0.004 eV)

## O=Cc1ncccc1OC(F)(F)F

conformer: shape | relative energy (eV)
1: O1-C2-C3-N4 -178°; C7-C8-O9-C10 84°; C8-O9-C10-F11 51° | 0.000
2: O1-C2-C3-N4 -2°; C7-C8-O9-C10 82°; C8-O9-C10-F11 59° | 0.094

## O=NOc1ncccc1C1CC1

1: O1-N2-O3-C4 -170°; N2-O3-C4-N5 43°; C8-C9-C10-C11 93° | 0.000
2: O1-N2-O3-C4 170°; N2-O3-C4-N5 -46°; C8-C9-C10-C11 -142° | 0.011

## O=P(O)(O)Oc1ncccc1C1CC1

1: O1-P2-O3-H15 159°; O1-P2-O4-H16 -20°; O1-P2-O5-C6 -173°; P2-O5-C6-N7 23°; C10-C11-C12-C13 -24°; hydrogen bond O3-H···N7 1.80 Å | 0.000
2: O1-P2-O3-H15 160°; O1-P2-O4-H16 -18°; O1-P2-O5-C6 -174°; P2-O5-C6-N7 22°; C10-C11-C12-C13 96°; hydrogen bond O3-H···N7 1.81 Å | 0.006
3: O1-P2-O3-H15 8°; O1-P2-O4-H16 -82°; O1-P2-O5-C6 72°; P2-O5-C6-N7 31°; C10-C11-C12-C13 -97°; hydrogen bond O4-H···N7 1.88 Å | 0.013
4: O1-P2-O3-H15 8°; O1-P2-O4-H16 -90°; O1-P2-O5-C6 73°; P2-O5-C6-N7 40°; C10-C11-C12-C13 -139°; hydrogen bond O4-H···N7 1.83 Å | 0.016
5: O1-P2-O3-H15 -167°; O1-P2-O4-H16 -81°; O1-P2-O5-C6 65°; P2-O5-C6-N7 41°; C10-C11-C12-C13 -34°; hydrogen bond O4-H···N7 1.91 Å | 0.061